**Bonds broken and formed (computed, isolated molecules, 298.15 K, bond dissociation enthalpies in kcal/mol, from a machine-learned potential, ±0.5 kcal/mol)**

O=C1CC(O)CCN1Br + ClCl (chlorine) -> Cl (hydrogen chloride) + O=C1CC(O)CC(Cl)N1Br: ΔH -30.3 kcal/mol
  broken: H-C in O=C1CC(O)CCN1Br 93.7, Cl-Cl in ClCl (chlorine) 57.8
  formed: H-Cl in Cl (hydrogen chloride) 103.0, C-Cl in O=C1CC(O)CC(Cl)N1Br 78.8

O=C1CC(O)CCN1O + S (hydrogen sulfide) -> O=C1CC(O)CCN1S + O (water): ΔH -24.1 kcal/mol
  broken: N-O in O=C1CC(O)CCN1O 71.6, S-H in S (hydrogen sulfide) 90.9
  formed: N-S in O=C1CC(O)CCN1S 68.0, O-H in O (water) 118.6